Bond dissociation enthalpies, computed (isolated molecules, 298.15 K, some bonds left out, machine-learned potential, ±0.5 kcal/mol)

CS(=O)(=O)C1CCN(O)C1

| bond | radicals formed | bond dissociation enthalpy (kcal/mol) |
| --- | --- | --- |
| C-S | [CH3] + O=[S](=O)C1CCN(O)C1 | 71.6 |
| C-S | C[S](=O)=O + ON1C[CH]CC1 | 71.7 |
| N-O | CS(=O)(=O)C1CC[N]C1 + [OH] | 61.5 |
| C-H | [CH2]S(=O)(=O)C1CCN(O)C1 + [H] | 104.4 |
| C-H | CS(=O)(=O)[C]1CCN(O)C1 + [H] | 98.1 |
| C-H | CS(=O)(=O)C1[CH]CN(O)C1 + [H] | 99.1 |
| C-H | CS(=O)(=O)C1C[CH]N(O)C1 + [H] | 96.5 |
| O-H | CS(=O)(=O)C1CCN([O])C1 + [H] | 76.3 |
| C-H | CS(=O)(=O)C1[CH]N(O)CC1 + [H] | 92.9 |

COC(=O)c1ccnc(F)c1

| bond | radicals formed | bond dissociation enthalpy (kcal/mol) |
| --- | --- | --- |
| C-O | [CH3] + [O]C(=O)c1ccnc(F)c1 | 89.5 |
| C-O | C[O] + O=[C]c1ccnc(F)c1 | 102.0 |
| C-C | CO[C]=O + Fc1c[c]ccn1 | 106.1 |
| C-F | COC(=O)c1c[c]ncc1 + [F] | 126.2 |
| C-H | [CH2]OC(=O)c1ccnc(F)c1 + [H] | 99.6 |
| C-H | COC(=O)c1[c]cnc(F)c1 + [H] | 115.9 |
| C-H | COC(=O)c1c[c]nc(F)c1 + [H] | 109.2 |
| C-H | COC(=O)c1[c]c(F)ncc1 + [H] | 116.1 |

C#CCSCC=C

| bond | radicals formed | bond dissociation enthalpy (kcal/mol) |
| --- | --- | --- |
| C-C | [C]#C + [CH2]SCC=C | 117.4 |
| C-S | C#C[CH2] + C=CC[S] | 63.5 |
| C-S | C#CC[S] + [CH2]C=C | 62.4 |
| C-C | C#CCS[CH2] + [CH]=C | 95.5 |
| C-H | [C]#CCSCC=C + [H] | 133.1 |
| C-H | C#C[CH]SCC=C + [H] | 84.4 |
| C-H | C#CCS[CH]C=C + [H] | 83.8 |
| C-H | C#CCSC[C]=C + [H] | 109.3 |
| C-H | [CH]=CCSCC#C + [H] | 111.8 |

C#Cc1nc(S)cc(C(F)(F)F)n1

| bond | radicals formed | bond dissociation enthalpy (kcal/mol) |
| --- | --- | --- |
| C-C | [C]#C + FC(F)(F)c1cc(S)n[c]n1 | 133.5 |
| C-S | C#Cc1n[c]cc(C(F)(F)F)n1 + [SH] | 86.1 |
| C-C | C#Cc1n[c]cc(S)n1 + F[C](F)F | 102.5 |
| C-F | C#Cc1nc(S)cc([C](F)F)n1 + [F] | 117.9 |
| C-H | [C]#Cc1nc(S)cc(C(F)(F)F)n1 + [H] | 134.2 |
| S-H | C#Cc1nc([S])cc(C(F)(F)F)n1 + [H] | 90.3 |
| C-H | C#Cc1nc(S)[c]c(C(F)(F)F)n1 + [H] | 116.5 |

CSC1CCCC1Br

| bond | radicals formed | bond dissociation enthalpy (kcal/mol) |
| --- | --- | --- |
| C-S | [CH3] + [S]C1CCCC1Br | 74.3 |
| C-S | C[S] + BrC1[CH]CCC1 | 67.5 |
| C-Br | CSC1[CH]CCC1 + [Br] | 69.5 |
| C-H | [CH2]SC1CCCC1Br + [H] | 93.6 |
| C-H | CS[C]1CCCC1Br + [H] | 85.7 |
| C-H | CSC1[CH]CCC1Br + [H] | 95.9 |
| C-H | CSC1C[CH]CC1Br + [H] | 97.1 |
| C-H | CSC1CC[CH]C1Br + [H] | 94.1 |
| C-H | CSC1CCC[C]1Br + [H] | 96.2 |

CC(C)(C)c1ccc2c(CN)c[nH]c2c1

| bond | radicals formed | bond dissociation enthalpy (kcal/mol) |
| --- | --- | --- |
| C-C | [CH3] + C[C](C)c1ccc2c(CN)c[nH]c2c1 | 75.7 |
| C-C | C[C](C)C + NCc1c[nH]c2c[c]ccc12 | 98.3 |
| C-C | CC(C)(C)c1ccc2[c]c[nH]c2c1 + [CH2]N | 102.5 |
| C-N | [CH2]c1c[nH]c2cc(C(C)(C)C)ccc12 + [NH2] | 72.7 |
| C-H | [CH2]C(C)(C)c1ccc2c(CN)c[nH]c2c1 + [H] | 102.0 |
| C-H | CC(C)(C)c1[c]cc2c(CN)c[nH]c2c1 + [H] | 111.7 |
| C-H | CC(C)(C)c1c[c]c2c(CN)c[nH]c2c1 + [H] | 112.2 |
| C-H | CC(C)(C)c1ccc2c([CH]N)c[nH]c2c1 + [H] | 82.6 |
| N-H | CC(C)(C)c1ccc2c(C[NH])c[nH]c2c1 + [H] | 100.1 |
| C-H | CC(C)(C)c1ccc2c(CN)[c][nH]c2c1 + [H] | 119.1 |
| N-H | CC(C)(C)c1ccc2c(c1)[N]C=C2CN + [H] | 90.0 |
| C-H | CC(C)(C)c1[c]c2[nH]cc(CN)c2cc1 + [H] | 112.1 |

O=C(C=CCS)CCc1ccccc1

| bond | radicals formed | bond dissociation enthalpy (kcal/mol) |
| --- | --- | --- |
| C-C | O=[C]CCc1ccccc1 + [CH]=CCS | 97.7 |
| C-C | [CH]=CC(=O)CCc1ccccc1 + [CH2]S | 96.4 |
| C-S | [CH2]C=CC(=O)CCc1ccccc1 + [SH] | 58.6 |
| C-C | O=[C]C=CCS + [CH2]Cc1ccccc1 | 85.5 |
| C-C | [CH2]C(=O)C=CCS + [CH2]c1ccccc1 | 73.6 |
| C-C | [CH2]CC(=O)C=CCS + [c]1ccccc1 | 103.9 |
| C-H | O=C([C]=CCS)CCc1ccccc1 + [H] | 108.0 |
| C-H | O=C(C=[C]CS)CCc1ccccc1 + [H] | 109.0 |
| C-H | O=C(C=C[CH]S)CCc1ccccc1 + [H] | 80.6 |
| S-H | O=C(C=CC[S])CCc1ccccc1 + [H] | 88.8 |
| C-H | O=C([CH]Cc1ccccc1)C=CCS + [H] | 93.0 |
| C-H | O=C(C=CCS)C[CH]c1ccccc1 + [H] | 90.3 |
| C-H | O=C(C=CCS)CCc1[c]cccc1 + [H] | 113.2 |
| C-H | O=C(C=CCS)CCc1c[c]ccc1 + [H] | 112.6 |
| C-H | O=C(C=CCS)CCc1cc[c]cc1 + [H] | 112.9 |

CCOc1nnc(C(=O)Nc2nnno2)[nH]1

| bond | radicals formed | bond dissociation enthalpy (kcal/mol) |
| --- | --- | --- |
| C-C | [CH3] + [CH2]Oc1nnc(C(=O)Nc2nnno2)[nH]1 | 92.3 |
| C-O | [CH2]C + [O]c1nnc(C(=O)Nc2nnno2)[nH]1 | 68.7 |
| C-O | CC[O] + O=C(Nc1nnno1)c1nn[c][nH]1 | 114.3 |
| C-C | CCOc1nn[c][nH]1 + O=[C]Nc1nnno1 | 112.8 |
| C-N | CCOc1nnc([C]=O)[nH]1 + [NH]c1nnno1 | 94.1 |
| C-H | [CH2]COc1nnc(C(=O)Nc2nnno2)[nH]1 + [H] | 103.1 |
| C-H | C[CH]Oc1nnc(C(=O)Nc2nnno2)[nH]1 + [H] | 99.0 |
| N-H | CCOc1nnc(C(=O)[N]c2nnno2)[nH]1 + [H] | 108.6 |
| N-H | CCOC1=NN=C(C(=O)Nc2nnno2)[N]1 + [H] | 98.5 |